**Reaction thermochemistry, computed (gas phase, 298.15 K, machine-learned potential, ±0.03 eV)**

| reaction | reaction enthalpy (eV) | Gibbs energy of reaction (eV) |
| --- | --- | --- |
| CC(C)c1nc(Br)cs1 + ClCl = CC(C)(Cl)c1nc(Br)cs1 + Cl | -1.349 | -1.297 |
| C#CC1CCC(C(N)=O)C(OC(C)=O)C1 + ClCl = C#CC1CCC(C(N)=O)C(OC(=O)CCl)C1 + Cl | -0.971 | -0.933 |
| O=C(OCC1CC1)C(O)Br + N = NC(O)C(=O)OCC1CC1 + Br | 0.024 | 0.035 |
| NC(=O)Nc1ccncc1 + O[N+](=O)[O-] = NC(=O)Nc1ccnc([N+](=O)[O-])c1 + O | -1.274 | -1.212 |
| CC(=O)CC(=O)CC#N + NO = CC(CC(=O)CC#N)=NO + O | -0.453 | -0.400 |
| CC(=O)NCC(OC(C)=O)C(=O)NCN + C = CC(=O)OC(C)C(=O)NCN + CNC(C)=O | 0.355 | 0.187 |
| Cc1ccc(CC(N)=S)cc1 + ClCl = Cc1ccc(CC(N)=S)cc1Cl + Cl | -1.297 | -1.244 |
| COC(=O)CC(=O)OCC=O + CN = CN=CCOC(=O)CC(=O)OC + O | -0.245 | -0.190 |
| OCCC1CCC2(OC(F)(F)F)CCC2C1 = O=CCC1CCC2(OC(F)(F)F)CCC2C1 + [H][H] | 0.692 | 0.338 |
| C=C(C)C1NC(=O)C1C(=O)O + Br = CC(CBr)C1NC(=O)C1C(=O)O | -0.662 | -0.188 |
| C=C(S)C[Si](C)(CC(F)F)n1nc2ncc(P(C)C)nc2n1 + Br = CP(C)c1cnc2nn([Si](C)(CC(F)F)CC(C)(S)Br)nc2n1 | -0.554 | -0.037 |